Distorted molecules, calculated positions (Å) and forces (kJ/mol/Å, ±0.9). Atoms in the order of the SMILES, hydrogens last

# O=C=C(COc1ccccc1)c1ccncc1

Energy above the relaxed shape: 216.5 kJ/mol

atom x y z Fx Fy Fz
O1 1.796 -2.789 -0.369 -410.6 225.6 168.2
C2 0.790 -2.198 -0.015 252.7 -123.8 -174.6
C3 -0.358 -1.504 0.238 320.4 -114.6 138.4
C4 -1.232 -1.188 -0.855 -124.6 177.3 -154.0
O5 -1.258 0.239 -1.174 -208.7 -74.0 152.3
C6 -0.194 0.810 -1.666 97.8 272.2 -101.3
C7 -0.169 2.289 -1.614 369.3 -539.8 -144.9
C8 0.976 2.895 -2.043 63.5 50.5 -195.3
C9 2.018 2.251 -2.820 -282.7 -298.8 284.5
C10 1.946 0.808 -2.804 23.4 254.4 -116.5
C11 0.797 0.128 -2.307 261.8 -203.5 -107.1
C12 -0.546 -1.017 1.618 -21.8 -161.4 97.7
C13 -1.636 -0.250 1.976 10.1 39.7 40.4
C14 -1.926 0.036 3.296 390.6 -230.8 116.6
N15 -1.077 -0.485 4.305 -241.9 248.5 -53.7
C16 0.014 -1.165 3.982 -300.7 76.4 -19.7
C17 0.177 -1.540 2.699 407.0 -206.0 -264.8
H18 -2.264 -1.352 -0.594 -36.6 -23.9 12.7
H19 -1.043 -1.629 -1.811 32.7 -101.9 -14.3
H20 -0.948 2.648 -1.131 -314.1 231.0 201.5
H21 0.985 3.958 -1.987 21.9 71.7 12.7
H22 2.841 2.766 -3.201 100.9 68.6 -46.1
H23 2.788 0.344 -3.349 -82.8 -36.4 51.7
H24 0.853 -1.016 -2.476 -45.2 200.0 58.9
H25 -2.187 0.140 1.190 -123.3 86.5 -108.5
H26 -2.655 0.719 3.596 -116.3 54.4 48.5
H27 0.516 -1.481 4.832 141.7 -76.7 91.4
H28 1.099 -2.249 2.483 -184.0 134.4 25.4

Bond to hydrogen, length, relaxed length, force on H away from its neighbour:
C4–H18 1.077 1.088 41.8
C4–H19 1.070 1.091 60.6
C7–H20 0.984 1.081 431.7
C8–H21 1.065 1.082 72.5
C9–H22 1.043 1.081 130.3
C10–H23 1.105 1.080 -73.3
C11–H24 1.158 1.080 -208.4
C13–H25 1.036 1.079 180.4
C14–H26 1.043 1.083 130.9
C16–H27 1.037 1.082 167.0
C17–H28 1.183 1.083 -228.6

# N#C/C=C/C=C/C=C/S

Energy above the relaxed shape: 1067.7 kJ/mol

atom x y z Fx Fy Fz
N1 1.509 4.883 -1.292 228.5 1271.4 39.2
C2 1.313 3.832 -1.363 -255.6 -1450.9 79.7
C3 1.141 2.246 -1.162 2371.0 1768.0 -2281.3
C4 0.417 1.847 -0.488 -655.9 -2342.0 -4.2
C5 0.382 0.385 -0.594 -355.1 -381.3 649.1
C6 -0.351 -0.363 0.533 766.9 -206.3 -933.5
C7 -0.442 -1.773 0.586 -240.9 -36.8 141.3
C8 -1.401 -2.459 1.299 160.3 134.5 -1.3
S9 -1.609 -4.060 1.750 256.8 -232.2 -347.8
H10 2.007 1.972 -1.932 -242.8 -94.3 173.3
H11 0.008 2.128 0.124 -1345.9 953.8 1847.7
H12 1.055 -0.277 -1.078 62.5 26.0 -98.0
H13 -0.984 0.068 1.031 -615.9 502.3 539.2
H14 0.027 -2.390 -0.075 195.5 -125.7 -174.6
H15 -2.016 -2.043 1.998 -151.7 256.5 136.2
H16 -0.641 -4.363 0.585 -177.8 -43.0 235.0

Bond to hydrogen, length, relaxed length, force on H away from its neighbour:
C3–H10 1.191 1.081 -266.9
C4–H11 0.788 1.084 2474.0
C5–H12 1.061 1.084 68.1
C6–H13 0.913 1.086 957.7
C7–H14 1.019 1.083 279.5
C8–H15 1.020 1.083 289.5
S9–H16 1.545 1.338 -280.2